# Computed geometry and vibrations (gas phase, Å, at the energy minimum)

## N[C@](O)(C[C@@H]1CO1)B(O)O, C4H10BNO4

20
C4H10BNO4
N -1.0104 -0.2924 2.0449
C -0.1077 -0.3611 0.9232
O 1.2757 -0.5584 1.3139
C -0.1211 1.0033 0.2441
C 0.8788 1.1759 -0.8579
C 0.5787 2.0340 -2.0011
O 0.5201 0.6084 -2.1384
B -0.5526 -1.6136 0.0271
O -0.6766 -2.7775 0.7376
O -0.7762 -1.6256 -1.3019
H -0.6731 0.3681 2.7349
H -1.1161 -1.1971 2.4835
H 1.3416 -1.4394 1.6923
H 0.0940 1.7543 1.0110
H -1.1245 1.2002 -0.1344
H 1.9151 1.0063 -0.5987
H -0.3814 2.5323 -2.0434
H 1.3832 2.4978 -2.5548
H -0.9065 -3.5156 0.1688
H -0.5409 -0.8000 -1.7507

Harmonic vibrations (cm^-1): 57, 90, 148, 178, 198, 218, 304, 337, 358, 374, 384, 421, 482, 507, 570, 594, 693, 699, 776, 787, 830, 865, 904, 948, 987, 1032, 1056, 1103, 1123, 1138, 1159, 1166, 1188, 1231, 1263, 1290, 1325, 1368, 1442, 1458, 1466, 1481, 1534, 1661, 3027, 3098, 3120, 3180, 3218, 3493, 3592, 3661, 3817, 3853
Zero-point energy: 101.9 kcal/mol
Entropy at 298.15 K (vibrations below 60 cm^-1 counted as 60): 415.6 J/(mol K)
Rotational constants (GHz): 2.052, 1.001, 0.796

## CSc1nc2c(o1)[C@](NN)(C(C)(C)C)N2, C9H16N4OS

31
C9H16N4OS
C -2.1637 -2.8882 3.4057
S -0.6243 -1.9737 3.5954
C -0.3609 -1.5835 1.9311
N -1.0999 -1.9242 0.8998
C -0.3117 -1.4604 -0.1251
C 0.8221 -0.8788 0.2832
O 0.7840 -0.8844 1.6751
C 0.7189 0.0376 -1.0067
N 1.8013 0.0575 -1.9405
N 2.4576 -1.1871 -2.1375
C 0.1933 1.4597 -0.7243
C -0.9942 1.4373 0.2394
C -0.2360 2.1287 -2.0318
C 1.3122 2.2777 -0.0699
N -0.3487 -0.9610 -1.4602
H -2.0071 -3.7587 2.7772
H -2.4493 -3.1923 4.4093
H -2.9289 -2.2515 2.9745
H 2.5031 0.7249 -1.6588
H 2.4830 -1.6893 -1.2501
H 1.8621 -1.7265 -2.7512
H -1.8210 0.8314 -0.1302
H -0.7114 1.0673 1.2240
H -1.3644 2.4552 0.3610
H 0.5790 2.1594 -2.7503
H -0.5646 3.1480 -1.8263
H -1.0704 1.5991 -2.4944
H 1.7165 1.7614 0.8021
H 0.9140 3.2366 0.2614
H 2.1281 2.4916 -0.7601
H -1.2188 -0.5138 -1.7219

Harmonic vibrations (cm^-1): 45, 59, 72, 120, 149, 158, 175, 184, 196, 221, 246, 258, 269, 287, 317, 333, 339, 369, 396, 402, 434, 451, 477, 559, 601, 626, 638, 703, 727, 737, 765, 820, 844, 904, 934, 951, 957, 966, 989, 996, 1006, 1025, 1043, 1052, 1105, 1132, 1189, 1215, 1237, 1255, 1259, 1278, 1304, 1338, 1360, 1390, 1406, 1408, 1435, 1463, 1467, 1485, 1487, 1490, 1492, 1501, 1514, 1525, 1531, 1634, 1694, 3031, 3034, 3041, 3066, 3101, 3108, 3110, 3113, 3125, 3139, 3166, 3173, 3400, 3538, 3557, 3576
Zero-point energy: 161.1 kcal/mol
Entropy at 298.15 K (vibrations below 60 cm^-1 counted as 60): 524.3 J/(mol K)
Rotational constants (GHz): 1.048, 0.339, 0.311

## CC(=O)N[C@H]1CCC[C@H](Br)C1, C8H14BrNO

25
C8H14BrNO
C -1.8462 -0.6272 3.3792
C -0.6711 -0.6182 2.4324
O 0.3400 -1.2632 2.6463
N -0.8205 0.1502 1.3191
C 0.1689 0.1485 0.2579
C 0.0304 -1.0730 -0.6464
C 1.0583 -1.0379 -1.7719
C 0.9290 0.2449 -2.5831
C 1.0118 1.4889 -1.7147
Br 2.8495 1.7239 -1.0538
C 0.0484 1.4391 -0.5401
H -2.3843 -1.5654 3.2530
H -1.4717 -0.5898 4.3977
H -2.5339 0.1992 3.2109
H -1.7142 0.5750 1.1473
H 1.1442 0.1121 0.7442
H -0.9807 -1.0843 -1.0680
H 0.1467 -1.9708 -0.0401
H 2.0633 -1.1032 -1.3511
H 0.9293 -1.9000 -2.4264
H -0.0542 0.2658 -3.0667
H 1.6785 0.2926 -3.3718
H 0.8481 2.3864 -2.3038
H -0.9638 1.5048 -0.9593
H 0.1943 2.3016 0.1094

Harmonic vibrations (cm^-1): 37, 51, 63, 88, 124, 169, 238, 273, 323, 354, 361, 396, 453, 478, 495, 549, 612, 643, 700, 809, 869, 875, 901, 922, 972, 996, 1013, 1057, 1059, 1078, 1116, 1121, 1148, 1173, 1209, 1242, 1260, 1290, 1302, 1325, 1347, 1361, 1382, 1393, 1398, 1402, 1420, 1477, 1478, 1483, 1495, 1496, 1504, 1546, 1748, 2995, 3010, 3013, 3049, 3055, 3082, 3094, 3096, 3098, 3102, 3117, 3132, 3158, 3641
Zero-point energy: 135.4 kcal/mol
Entropy at 298.15 K (vibrations below 60 cm^-1 counted as 60): 459.9 J/(mol K)
Rotational constants (GHz): 1.456, 0.395, 0.360